A distorted molecule, computed positions (Å), displacements from the relaxed shape (Å), forces (eV/Å, ±0.009) and work on the way back, half of force times distance (eV). Atoms in the order of the SMILES, hydrogens last

O=C(O)CN(C(=O)O)c1ccco1:

atom x y z dx dy dz Fx Fy Fz work
O1 0.788 -1.666 1.629 -0.033 0.002 -0.008 -0.059 0.199 -0.347 -0.003
C2 0.393 -0.675 2.175 -0.018 0.016 -0.023 0.132 -0.539 1.153 0.019
O3 0.130 -0.651 3.509 0.024 0.001 0.002 -0.179 0.556 -0.308 0.002
C4 0.139 0.686 1.567 -0.013 0.032 0.012 -0.368 -1.478 -1.382 0.030
N5 0.500 0.668 0.156 0.008 0.007 0.002 -0.400 -0.107 -0.974 0.003
C6 1.848 0.845 -0.162 0.040 -0.029 0.001 -4.012 -0.361 -1.303 0.076
O7 2.630 1.139 0.652 -0.031 -0.013 0.007 2.904 0.638 1.968 0.042
O8 2.028 0.746 -1.486 0.001 -0.015 -0.002 1.834 0.167 -0.167 0.000
C9 -0.433 0.193 -0.819 -0.004 0.008 -0.042 1.497 -0.428 1.996 0.047
C10 -0.811 -1.065 -1.142 -0.001 0.000 -0.008 0.189 -0.607 0.239 0.001
C11 -1.844 -0.912 -2.100 -0.014 -0.018 0.022 0.220 1.152 -0.294 0.015
C12 -1.979 0.433 -2.296 0.004 -0.011 -0.018 -0.843 0.232 -0.327 0.000
O13 -1.131 1.103 -1.476 0.010 -0.023 -0.017 -0.512 1.116 -0.657 0.010
H14 0.299 -1.523 3.877 0.008 0.008 0.016 0.095 -0.181 -0.164 0.002
H15 0.713 1.392 2.092 -0.028 -0.011 0.013 0.734 0.966 0.582 0.012
H16 -0.913 0.915 1.681 -0.011 0.015 0.008 -0.158 0.109 -0.054 -0.001
H17 2.994 0.934 -1.601 0.027 0.001 0.001 -1.195 -0.264 -0.075 0.016
H18 -0.392 -1.978 -0.740 0.005 -0.002 0.001 -0.083 0.257 -0.053 0.000
H19 -2.365 -1.648 -2.640 0.005 0.013 0.006 -0.479 -0.762 -0.349 0.007
H20 -2.651 1.065 -2.904 -0.033 0.020 -0.002 0.683 -0.665 0.518 0.018

Sum of the work: 0.296 eV. Energy above the relaxed shape: 0.295 eV